Proton affinities of C=CC=CC(=O)c1ccc([N+](=O)[O-])cc1, computed (isolated molecules, 298.15 K, machine-learned potential, ±0.6 kcal/mol):

ion formed,atom,proton affinity (kcal/mol)
C=CC=CC(=[OH+])c1ccc([N+](=O)[O-])cc1,O,205.1